# Geometry, calculated (gas phase, Å, at the energy minimum)

## C[C@@H](CCC(=O)O)OC(=O)C[C@H]1CO1, C9H14O5

28
C[C@@H](CCC(=O)O)OC(=O)C[C@H]1CO1
C 1.075 -2.708 -1.021
C 0.355 -1.385 -1.170
C -1.125 -1.557 -1.455
C -1.845 -0.271 -1.864
C -1.846 0.742 -0.749
O -2.446 0.606 0.290
O -1.084 1.804 -1.031
O 0.442 -0.653 0.078
C 1.580 0.023 0.303
O 2.514 0.055 -0.454
C 1.545 0.706 1.652
C 0.244 1.398 1.933
C 0.193 2.636 2.705
O 0.082 2.670 1.276
H 1.027 -3.265 -1.956
H 2.121 -2.546 -0.772
H 0.607 -3.304 -0.238
H 0.833 -0.778 -1.940
H -1.606 -1.984 -0.573
H -1.226 -2.281 -2.265
H -2.885 -0.504 -2.088
H -1.383 0.160 -2.749
H -1.005 2.345 -0.224
H 2.373 1.411 1.687
H 1.712 -0.064 2.410
H -0.649 0.788 1.895
H -0.714 2.892 3.236
H 1.112 3.062 3.086

Rotational constants (GHz): 0.887, 0.623, 0.427

## COC/C=C/[C@@H](O)[Si](C)(C)C, C8H18O2Si

29
COC/C=C/[C@@H](O)[Si](C)(C)C
C -0.242 4.382 1.196
O -0.089 2.985 1.110
C -1.331 2.330 1.199
C -1.156 0.850 1.105
C 0.023 0.240 0.978
C 0.205 -1.237 0.865
O -0.957 -1.982 1.237
Si 0.601 -1.754 -0.924
C 0.888 -3.596 -0.948
C -0.858 -1.299 -1.990
C 2.137 -0.839 -1.467
H 0.748 4.822 1.126
H -0.699 4.672 2.148
H -0.864 4.763 0.380
H -1.823 2.589 2.147
H -1.995 2.677 0.395
H -2.069 0.267 1.133
H 0.922 0.844 0.932
H 1.056 -1.528 1.497
H -1.226 -1.684 2.111
H 1.111 -3.947 -1.956
H 0.001 -4.121 -0.592
H 1.724 -3.874 -0.304
H -0.704 -1.615 -3.022
H -1.762 -1.779 -1.617
H -1.021 -0.221 -1.985
H 2.424 -1.134 -2.477
H 1.974 0.240 -1.468
H 2.980 -1.052 -0.808

Rotational constants (GHz): 1.632, 0.429, 0.391

## COC/C=C(\c1cccs1)C1CC1, C11H14OS

27
COC/C=C(\c1cccs1)C1CC1
C -3.596 -0.616 1.225
O -2.655 0.117 0.474
C -1.788 -0.755 -0.237
C -0.822 0.041 -1.049
C 0.413 0.398 -0.656
C 0.925 0.136 0.694
C 0.260 0.182 1.895
C 1.095 -0.119 3.003
C 2.383 -0.382 2.630
S 2.590 -0.258 0.938
C 1.365 1.086 -1.570
C 2.357 0.255 -2.352
C 1.255 0.991 -3.061
H -4.236 0.099 1.733
H -4.208 -1.253 0.579
H -3.101 -1.250 1.968
H -2.388 -1.394 -0.896
H -1.256 -1.402 0.469
H -1.149 0.344 -2.035
H -0.782 0.455 1.964
H 0.759 -0.127 4.029
H 3.219 -0.633 3.260
H 1.761 2.015 -1.180
H 2.259 -0.818 -2.274
H 3.368 0.623 -2.440
H 0.456 0.399 -3.478
H 1.517 1.867 -3.633

Rotational constants (GHz): 0.794, 0.605, 0.361